Calculated isomers (gas phase, 298.15 K):

C11H11F3O4 (±0.8 kcal/mol):

| isomer | enthalpy above the lowest of these (kcal/mol) |
| --- | --- |
| COC(=O)c1cc(F)cc(O)c1CCOC(F)F | 0.0 |
| CCOc1cc(C=O)c(OC)c(OC(F)(F)F)c1 | 25.7 |

C6H11NO2S (±0.2 kcal/mol):

| isomer | enthalpy above the lowest of these (kcal/mol) |
| --- | --- |
| CS[C@@H]1C[C@@H](CN)OC1=O | 0.0 |
| CS[C@@H]1C[C@H](CN)OC1=O | 1.6 |

C14H17N7O3 (±0.3 kcal/mol):

| isomer | enthalpy above the lowest of these (kcal/mol) |
| --- | --- |
| CC(=O)c1ncc(/N=C(/OCc2ccc(NO)nn2)N(C)C)cn1 | 0.0 |
| CC(=O)c1ncc(/N=C(\OCc2ccc(NO)nn2)N(C)C)cn1 | 0.8 |

C11H18N2O2S (±0.7 kcal/mol):

| isomer | enthalpy above the lowest of these (kcal/mol) |
| --- | --- |
| CC(C)CNS(=O)(=O)c1cccc(CN)c1 | 0.0 |
| CO[C@@H](c1nsc(C=O)n1)[C@@H](C)CC(C)C | 10.2 |

C9H9NO (±0.2 kcal/mol):

| isomer | enthalpy above the lowest of these (kcal/mol) |
| --- | --- |
| O/N=C/C=C/c1ccccc1 | 0.0 |
| O/N=C\C=C\c1ccccc1 | 0.6 |
| O/N=C/C=C\c1ccccc1 | 2.6 |
| O/N=C\C=C/c1ccccc1 | 3.3 |

C10H21ClN5O4P (±0.3 kcal/mol):

| isomer | enthalpy above the lowest of these (kcal/mol) |
| --- | --- |
| CN[C@@H]1N[C@@](Cl)(C(=O)O)[C@H](NOC(N)=O)[C@H](N)[C@@H]1P(C)C | 0.0 |
| CN[C@@H]1N[C@](Cl)(C(=O)O)[C@@H](NOC(N)=O)[C@@H](N)[C@@H]1P(C)C | 0.9 |
| CN[C@@H]1N[C@@](Cl)(C(=O)O)[C@@H](NOC(N)=O)[C@H](N)[C@@H]1P(C)C | 1.1 |
| CN[C@@H]1N[C@@](Cl)(C(=O)O)[C@@H](NOC(N)=O)[C@H](N)[C@H]1P(C)C | 2.1 |